## Heats of reaction, calculated (isolated molecules, 298.15 K, ±0.6 kcal/mol)

reaction	heat of reaction (kcal/mol)	ΔG (kcal/mol)
CN(C)c1cc(F)no1 + nitric acid, O[N+](=O)[O-] = CN(C)c1onc(F)c1[N+](=O)[O-] + water, O	-21.4	-19.9
CN(C)c1cc(F)no1 + chlorine, ClCl = CN(CCl)c1cc(F)no1 + hydrogen chloride, Cl	-30.9	-30.1
CN(C)c1cc(F)no1 + chlorine, ClCl = CN(C)c1onc(F)c1Cl + hydrogen chloride, Cl	-21.6	-21.1
COc1cc(Br)no1 + nitric acid, O[N+](=O)[O-] = COc1onc(Br)c1[N+](=O)[O-] + water, O	-20.9	-19.7
COc1cc(Br)no1 + chlorine, ClCl = COc1onc(Br)c1Cl + hydrogen chloride, Cl	-22.9	-22.9
COc1cc(Br)no1 + hydrogen chloride, Cl = COc1cc(Cl)no1 + hydrogen bromide, Br	1.0	1.0
COc1cc(Br)no1 + chlorine, ClCl = ClCOc1cc(Br)no1 + hydrogen chloride, Cl	-27.8	-27.2